## Calculated interaction energies (gas phase, molecules kept rigid in the shapes that they have in contact, zero with the same shapes far apart, from a machine-learned potential, ±0.4 kJ/mol)

### CCC(C)=C=O and CC, C···C

| distance (Å) | energy (kJ/mol) |
| --- | --- |
| 3.16 | -3.4 |
| 3.36 | -8.5 |
| 3.56 | -9.7 |
| 3.76 | -9.1 |
| 3.96 | -7.8 |
| 4.26 | -5.8 |
| 4.56 | -4.1 |
| 5.06 | -2.3 |
| 5.56 | -1.3 |
| 6.56 | -0.6 |
| 7.56 | -0.3 |
| 9.56 | -0.1 |

### C=NCBr and CC#N, Br···C

| distance (Å) | energy (kJ/mol) |
| --- | --- |
| 3.31 | -15.7 |
| 3.51 | -21.7 |
| 3.71 | -23.1 |
| 3.91 | -22.2 |
| 4.11 | -20.3 |
| 4.41 | -16.9 |
| 4.71 | -13.7 |
| 5.21 | -9.5 |
| 5.71 | -6.7 |
| 6.71 | -3.6 |
| 7.71 | -2.1 |
| 9.71 | -0.9 |

### O=C/C=C/CBr and C1CO1, Br···C

| distance (Å) | energy (kJ/mol) |
| --- | --- |
| 3.43 | -14.7 |
| 3.63 | -22.6 |
| 3.83 | -24.5 |
| 4.03 | -23.5 |
| 4.23 | -21.3 |
| 4.53 | -17.5 |
| 4.83 | -14.0 |
| 5.33 | -9.4 |
| 5.83 | -6.1 |
| 6.83 | -2.5 |
| 7.83 | -1.0 |
| 9.83 | -0.1 |